**Conformers of NCCC(=O)/C=C(\O)C(N)=O (calculated, isolated molecules, atoms numbered as in the SMILES, hydrogens last, ±0.1 kcal/mol)**

conformer: shape | energy above the lowest (kcal/mol)
1: H12-N1-C2-C3 74°; N1-C2-C3-C4 -67°; C2-C3-C4-O5 -2°; C3-C4-C6-C7 179°; C6-C7-O8-H19 0°; hydrogen bond O8-H···O5 1.66 Å | 0.00
2: H12-N1-C2-C3 58°; N1-C2-C3-C4 66°; C2-C3-C4-O5 6°; C3-C4-C6-C7 -179°; C6-C7-O8-H19 0°; hydrogen bond O8-H···O5 1.66 Å | 0.70
3: H12-N1-C2-C3 174°; N1-C2-C3-C4 -177°; C2-C3-C4-O5 4°; C3-C4-C6-C7 -180°; C6-C7-O8-H19 0°; hydrogen bond O8-H···O5 1.66 Å | 1.47
4: H12-N1-C2-C3 177°; N1-C2-C3-C4 -55°; C2-C3-C4-O5 121°; C3-C4-C6-C7 179°; C6-C7-O8-H19 0°; hydrogen bond O8-H···O5 1.65 Å | 1.60
5: H12-N1-C2-C3 -69°; N1-C2-C3-C4 67°; C2-C3-C4-O5 75°; C3-C4-C6-C7 179°; C6-C7-O8-H19 0°; hydrogen bond O8-H···O5 1.63 Å | 1.84